Computed enthalpies of homolysis (isolated molecules, 298.15 K, ±2 kJ/mol)

NC(=O)c1nccc(Br)n1:

| bond | radicals formed | enthalpy of homolysis (kJ/mol) |
| --- | --- | --- |
| C-Br | NC(=O)c1n[c]ccn1 + bromine atom, [Br] | 319 |
| C-C | N[C]=O + Brc1ccn[c]n1 | 404 |
| C-N | amino radical, [NH2] + O=[C]c1nccc(Br)n1 | 428 |
| C-H | NC(=O)c1n[c]cc(Br)n1 + hydrogen atom, [H] | 449 |
| N-H | [NH]C(=O)c1nccc(Br)n1 + hydrogen atom, [H] | 485 |
| C-H | NC(=O)c1nc[c]c(Br)n1 + hydrogen atom, [H] | 485 |

CN(C)c1ccc2ccc(Cl)cc2n1:

| bond | radicals formed | enthalpy of homolysis (kJ/mol) |
| --- | --- | --- |
| C-N | methyl radical, [CH3] + C[N]c1ccc2ccc(Cl)cc2n1 | 314 |
| C-H | [CH2]N(C)c1ccc2ccc(Cl)cc2n1 + hydrogen atom, [H] | 380 |
| C-N | C[N]C + Clc1ccc2cc[c]nc2c1 | 404 |
| C-Cl | CN(C)c1ccc2cc[c]cc2n1 + chlorine atom, [Cl] | 406 |
| C-H | CN(C)c1[c]cc2ccc(Cl)cc2n1 + hydrogen atom, [H] | 463 |
| C-H | CN(C)c1c[c]c2ccc(Cl)cc2n1 + hydrogen atom, [H] | 470 |
| C-H | CN(C)c1ccc2[c]cc(Cl)cc2n1 + hydrogen atom, [H] | 472 |
| C-H | CN(C)c1ccc2c[c]c(Cl)cc2n1 + hydrogen atom, [H] | 481 |
| C-H | CN(C)c1ccc2ccc(Cl)[c]c2n1 + hydrogen atom, [H] | 487 |